## Isomers (computed, isolated molecules, 298.15 K)

### C9H10O (±0.5 kcal/mol)

isomer	enthalpy above the lowest of these (kcal/mol)
C#Cc1ccc(C(C)C)o1	54.7
CC#Cc1ccc(CC)o1	51.1
C=Cc1ccc(C2CC2)o1	48.2
C=CCc1ccc(C=C)o1	42.8
Cc1cccc([C@H]2CO2)c1	30.4
C=Cc1cccc(OC)c1	26.8
C=Cc1ccc(CO)cc1	20.9
C=Cc1cccc(CO)c1	20.9
C=CCc1cccc(O)c1	18.2
CCc1cccc(C=O)c1	6.3
CC(=O)c1cccc(C)c1	0.2
CC(=O)c1ccc(C)cc1	0.0

### C13H14 (±0.6 kcal/mol)

isomer	enthalpy above the lowest of these (kcal/mol)
C#CC[C@H]1C[C@@H]1c1ccc(C)cc1	20.6
CC#CCc1cccc(C2CC2)c1	20.1
C#C[C@H]1CC[C@@H]1Cc1ccccc1	19.9
CC#Cc1ccc(C2CCC2)cc1	15.4
C#C[C@H]1CCCCc2ccccc21	0.0

### C8H16O3S (±0.5 kcal/mol)

isomer	enthalpy above the lowest of these (kcal/mol)
C[S@](=O)COCOCC1CCC1	59.9
CC(C)(C)CO/C=C/S(C)(=O)=O	25.4
C[C@]1(S(C)(=O)=O)CCCC[C@@H]1O	0.0

### C19H22NO2P (±0.3 kcal/mol)

isomer	enthalpy above the lowest of these (kcal/mol)
COc1cccc([P@](C)CC(=O)N[C@H]2CCc3ccccc32)c1	1.3
COc1cccc([P@](C)CC(=O)N[C@@H]2CCc3ccccc32)c1	0.0

### C4H9FN2O2S (±0.2 kcal/mol)

isomer	enthalpy above the lowest of these (kcal/mol)
CS(=O)(=O)[C@]1(F)C[C@H](N)N1	0.7
CS(=O)(=O)[C@]1(F)C[C@@H](N)N1	0.0

### C5H5N3O2 (±0.5 kcal/mol)

isomer	enthalpy above the lowest of these (kcal/mol)
Nc1ccc([N+](=O)[O-])nc1	77.3
Nc1cccc([N+](=O)[O-])n1	71.4
Nc1ccc([N+](=O)[O-])cn1	70.4
NC(=O)c1c[nH]c(C=O)n1	0.0